Enthalpies of isomers of C9H16O4S2, computed (isolated molecules, 298.15 K, from a machine-learned potential, ±3 kJ/mol)

isomer: ΔH relative to the lowest isomer listed (kJ/mol)
C=C[C@@H](C[C@H](C=C)S(C)(=O)=O)S(C)(=O)=O: 161
CS(=O)(=O)[C@@]1(O)CCCC[C@@H](SC=O)C1: 18
COC(=O)[C@@H]1CC[C@H](SC)[C@H]1S(C)(=O)=O: 0